Conformers of C=C[C@@H](CF)OC(=O)CC(C)(C)C, calculated (gas phase, atoms numbered as in the SMILES, hydrogens last, ±0.4 kJ/mol)

| conformer | shape | relative energy (kJ/mol) |
| --- | --- | --- |
| 1 | C1-C2-C3-C4 129°; C2-C3-C4-F5 53°; C2-C3-O6-C7 84°; C3-O6-C7-O8 5°; O6-C7-C9-C10 100° | 0.0 |
| 2 | C1-C2-C3-C4 116°; C2-C3-C4-F5 56°; C2-C3-O6-C7 162°; C3-O6-C7-O8 -2°; O6-C7-C9-C10 -82° | 0.8 |
| 3 | C1-C2-C3-C4 116°; C2-C3-C4-F5 53°; C2-C3-O6-C7 155°; C3-O6-C7-O8 2°; O6-C7-C9-C10 97° | 1.0 |
| 4 | C1-C2-C3-C4 116°; C2-C3-C4-F5 54°; C2-C3-O6-C7 156°; C3-O6-C7-O8 2°; O6-C7-C9-C10 101° | 1.0 |
| 5 | C1-C2-C3-C4 117°; C2-C3-C4-F5 55°; C2-C3-O6-C7 156°; C3-O6-C7-O8 0°; O6-C7-C9-C10 173° | 2.9 |